Geometry, computed (isolated molecules, Å, at the energy minimum):

30
C9H17BO3
C 0.116 0.399 2.092
C 0.774 1.770 1.774
H 0.360 -1.772 -2.808
C 0.016 -1.289 -1.893
H 1.437 -0.746 0.886
C -0.362 -1.718 0.602
H -1.771 2.881 -1.543
O -1.777 -1.488 0.678
H -2.231 -2.293 0.419
O -2.273 0.923 -0.347
H 0.868 0.633 -2.425
H -0.589 -3.164 -0.980
H -1.016 -0.974 -2.075
C 0.387 -0.422 0.834
H 0.034 2.568 1.842
H 2.320 1.276 0.318
C 0.047 -2.304 -0.750
H -0.957 0.509 2.252
C 1.296 1.662 0.324
H 0.533 -0.067 2.984
H 1.064 -2.692 -0.643
H -2.264 0.052 0.084
B -1.021 1.348 -0.643
H -0.100 -2.425 1.396
C 0.363 0.614 -0.306
O -0.904 2.523 -1.339
H 1.289 2.616 -0.197
H 1.571 2.015 2.473
H 1.915 -0.374 -1.427
C 0.875 -0.060 -1.582
SMILES: OB(O)[C@]12CCC[C@H](O)[C@@H]1CCC2

30
C9H17BO3
H 0.459 -2.844 0.578
H 2.687 -2.160 0.171
O 0.340 1.519 2.424
H -1.609 1.835 -0.859
C -1.282 0.982 -1.461
H 2.433 -0.059 1.205
H -2.024 0.194 1.061
H -1.535 1.215 -2.496
C -0.161 -0.753 0.636
H -2.133 -2.054 1.651
C -2.021 -0.275 -1.014
H -0.005 -2.208 -0.977
C 0.508 -1.957 -0.050
O 0.639 2.984 0.539
H 0.548 -0.005 -1.976
H 0.347 2.307 2.969
B 0.511 1.733 1.081
H 2.753 0.541 -0.421
H 0.748 1.706 -1.637
C 0.225 0.805 -1.314
H -3.101 -0.146 -1.082
H 0.604 3.707 1.165
C -1.663 -0.621 0.418
C 0.624 0.478 0.133
H 0.012 -0.834 1.715
C 1.963 -1.518 -0.328
C 2.069 -0.066 0.175
H 2.181 -1.570 -1.394
O -2.356 -1.822 0.747
H -1.758 -1.115 -1.661
SMILES: OB(O)[C@]12CCC[C@@H](O)[C@H]1CCC2